**Heats of reaction, computed (gas phase, 298.15 K, ±3 kJ/mol)**

reaction	type	reaction enthalpy (kJ/mol)	Gibbs energy of reaction (kJ/mol)
OCc1nc(S)co1 + O[N+](=O)[O-] (nitric acid) -> O=[N+]([O-])c1oc(CO)nc1S + O (water)	nitration of the aromatic ring with nitric acid	-102.9	-94.5
OCc1nc(S)co1 + ClCl (chlorine) -> OCc1nc(S)c(Cl)o1 + Cl (hydrogen chloride)	chlorination of the aromatic ring	-104.5	-102.4
OCc1nc(S)co1 + ClCl (chlorine) -> OC(Cl)c1nc(S)co1 + Cl (hydrogen chloride)	chlorination of a saturated carbon	-128.7	-124.1
C=CC(N)CC1CCC1 + C=CC=C (1,3-butadiene) -> NC(CC1CCC1)C1CC=CCC1	Diels-Alder reaction with 1,3-butadiene	-160.1	-96.0
C=CC(N)CC1CCC1 + Cl (hydrogen chloride) -> CC(Cl)C(N)CC1CCC1	addition of hydrogen chloride to the C=C bond	-75.4	-28.3
C=CC(N)CC1CCC1 + O (water) -> CC(O)C(N)CC1CCC1	addition of water to the C=C bond	-57.0	-8.0
C=CC(N)CC1CCC1 + ClCl (chlorine) -> C=CC(N)CC1CCC1Cl + Cl (hydrogen chloride)	chlorination of a saturated carbon	-136.7	-133.6
C=CC(N)CC1CCC1 + [H][H] (hydrogen) -> C=CC(N)CC(C)CC	opening of the four-membered ring with hydrogen	-143.0	-112.4
C=CC(N)CC1CCC1 + C (methane) -> C=CC (propene) + NCCC1CCC1	exchange of groups with methane	23.8	14.0
C=CC(N)CC1CCC1 + O (water) -> NC(CCO)CC1CCC1	addition of water to the C=C bond	-43.4	6.4
C=CC(N)CC1CCC1 + Cl (hydrogen chloride) -> NC(CCCl)CC1CCC1	addition of hydrogen chloride to the C=C bond	-61.7	-16.5
CCC(O)CCl -> CCC=CCl + O (water)	loss of water	52.3	4.0
CCC(O)CCl -> C=C(O)CC + Cl (hydrogen chloride)	loss of hydrogen chloride	44.3	0.7
CCC(O)CCl + C (methane) -> CCC(C)O + CCl (chloromethane)	exchange of groups with methane	23.4	17.2
CCC(O)CCl + ClCl (chlorine) -> OC(CCl)CCCl + Cl (hydrogen chloride)	chlorination of a saturated carbon	-120.9	-118.9
CCC(O)CCl + ClCl (chlorine) -> CCC(O)C(Cl)Cl + Cl (hydrogen chloride)	chlorination of a saturated carbon	-111.0	-108.3
CCC(O)CCl -> CC=CCCl + O (water)	loss of water	48.6	-0.2
CCC(O)CCl -> CCC(=O)CCl + [H][H] (hydrogen)	loss of hydrogen from the alcohol	74.1	34.9
CCC(O)CCl + O (water) -> CCC(O)CO + Cl (hydrogen chloride)	exchange of chlorine for hydroxyl	25.3	27.2